Tautomers (computed, gas phase, 298.15 K, machine-learned potential, ±0.018 eV)

tautomer A,tautomer B,ΔH (A to B) (eV),ΔG (A to B) (eV),B at equilibrium (%)
COC(O)=C(O)C(=O)O,COC(=O)C(O)C(=O)O,-0.583,-0.558,>99
COC(O)C(=O)C(=O)O,COC(=O)C(O)C(=O)O,-0.795,-0.787,>99
COC(=O)C(=O)C(O)O,COC(=O)C(O)C(=O)O,-0.840,-0.818,>99